# Conformers (computed, isolated molecules, atoms numbered as in the SMILES, hydrogens last, machine-learned potential, ±0.004 eV)

## CNC[C@]1(NS(=O)(=O)c2ccncn2)Cc2nnccc2[C@@H]1Cl

conformer: shape, energy above the lowest (eV)
1: C1-N2-C3-C4 -97°; N2-C3-C4-N5 -46°; C3-C4-N5-S6 -148°; C4-N5-S6-O7 173°; N5-S6-C9-C10 136°, 0.000
2: C1-N2-C3-C4 158°; N2-C3-C4-N5 -56°; C3-C4-N5-S6 -80°; C4-N5-S6-O7 158°; N5-S6-C9-C10 -74°, 0.011
3: C1-N2-C3-C4 167°; N2-C3-C4-N5 -53°; C3-C4-N5-S6 179°; C4-N5-S6-O7 -33°; N5-S6-C9-C10 -123°; hydrogen bond N5-H···N2 2.17 Å, 0.027
4: C1-N2-C3-C4 -80°; N2-C3-C4-N5 -37°; C3-C4-N5-S6 -180°; C4-N5-S6-O7 -171°; N5-S6-C9-C10 -128°; hydrogen bond N5-H···N2 2.04 Å, 0.090
5: C1-N2-C3-C4 -176°; N2-C3-C4-N5 48°; C3-C4-N5-S6 -151°; C4-N5-S6-O7 36°; N5-S6-C9-C10 138°; hydrogen bond N5-H···N2 2.13 Å, 0.147

## CNC[C@]12CS[C@H](NOC)[C@]1(C(C)=O)CS[C@@](C)(OC(F)(F)F)C2

1: C1-N2-C3-C4 -161°; N2-C3-C4-C5 -56°; S6-C7-N8-O9 151°; C7-N8-O9-C10 158°; C7-C11-C12-C13 -87°, 0.000
2: C1-N2-C3-C4 -174°; N2-C3-C4-C5 55°; S6-C7-N8-O9 60°; C7-N8-O9-C10 116°; C7-C11-C12-C13 -84°; hydrogen bond N8-H···N2 2.00 Å, 0.025
3: C1-N2-C3-C4 166°; N2-C3-C4-C5 -69°; S6-C7-N8-O9 68°; C7-N8-O9-C10 -126°; C7-C11-C12-C13 -75°; C3 on C4 axial; C5 on C4 equatorial; C7 on C11 equatorial; C12 on C11 axial; C18 on C17 axial; O19 on C17 equatorial, 0.069
4: C1-N2-C3-C4 67°; N2-C3-C4-C5 -84°; S6-C7-N8-O9 171°; C7-N8-O9-C10 -118°; C7-C11-C12-C13 -72°; C3 on C4 axial; C5 on C4 equatorial; C7 on C11 equatorial; C12 on C11 axial; C18 on C17 axial; O19 on C17 equatorial, 0.249
5: C1-N2-C3-C4 169°; N2-C3-C4-C5 155°; S6-C7-N8-O9 -171°; C7-N8-O9-C10 -127°; C7-C11-C12-C13 -74°; C3 on C4 axial; C5 on C4 equatorial; C7 on C11 equatorial; C12 on C11 axial; C18 on C17 axial; O19 on C17 equatorial; hydrogen bond N2-H···O9 2.20 Å, 0.254

## CNC[C@]12CS[C@H](NOC)[C@@]1(C(C)=O)CS[C@@](C)(OC(F)(F)F)C2

1: C1-N2-C3-C4 -158°; N2-C3-C4-C5 -52°; S6-C7-N8-O9 69°; C7-N8-O9-C10 -129°; C7-C11-C12-C13 61°; C3 on C4 equatorial; C5 on C4 axial; C7 on C11 equatorial; C12 on C11 axial; C18 on C17 equatorial; O19 on C17 axial, 0.000
2: C1-N2-C3-C4 -158°; N2-C3-C4-C5 165°; S6-C7-N8-O9 64°; C7-N8-O9-C10 -130°; C7-C11-C12-C13 -172°; C3 on C4 equatorial; C5 on C4 axial; C7 on C11 equatorial; C12 on C11 axial; C18 on C17 equatorial; O19 on C17 axial; hydrogen bond N8-H···O14 2.00 Å, 0.081
3: C1-N2-C3-C4 178°; N2-C3-C4-C5 71°; S6-C7-N8-O9 70°; C7-N8-O9-C10 105°; C7-C11-C12-C13 124°; C3 on C4 axial; C5 on C4 equatorial; C7 on C11 axial; C12 on C11 equatorial; C18 on C17 axial; O19 on C17 equatorial; hydrogen bond N8-H···O14 2.29 Å, 0.085
4: C1-N2-C3-C4 -158°; N2-C3-C4-C5 -178°; S6-C7-N8-O9 -178°; C7-N8-O9-C10 -123°; C7-C11-C12-C13 131°; hydrogen bond N8-H···O14 2.05 Å, 0.102

## CNC[C@]12CS[C@@H](NOC)[C@]1(C(C)=O)CS[C@](C)(OC(F)(F)F)C2

1: C1-N2-C3-C4 -175°; N2-C3-C4-C5 60°; S6-C7-N8-O9 -175°; C7-N8-O9-C10 115°; C7-C11-C12-C13 -87°; C3 on C4 axial; C5 on C4 equatorial; C7 on C11 equatorial; C12 on C11 axial; C18 on C17 equatorial; O19 on C17 axial, 0.000
2: C1-N2-C3-C4 -175°; N2-C3-C4-C5 61°; S6-C7-N8-O9 -175°; C7-N8-O9-C10 116°; C7-C11-C12-C13 -87°; C3 on C4 axial; C5 on C4 equatorial; C7 on C11 equatorial; C12 on C11 axial; C18 on C17 equatorial; O19 on C17 axial, 0.025
3: C1-N2-C3-C4 -175°; N2-C3-C4-C5 -66°; S6-C7-N8-O9 -66°; C7-N8-O9-C10 -119°; C7-C11-C12-C13 -82°; C3 on C4 axial; C5 on C4 equatorial; C7 on C11 equatorial; C12 on C11 axial; C18 on C17 equatorial; O19 on C17 axial, 0.044
4: C1-N2-C3-C4 -174°; N2-C3-C4-C5 59°; S6-C7-N8-O9 45°; C7-N8-O9-C10 172°; C7-C11-C12-C13 -85°; C3 on C4 axial; C5 on C4 equatorial; C7 on C11 equatorial; C12 on C11 axial; C18 on C17 equatorial; O19 on C17 axial, 0.135
5: C1-N2-C3-C4 69°; N2-C3-C4-C5 -80°; S6-C7-N8-O9 46°; C7-N8-O9-C10 172°; C7-C11-C12-C13 -82°; C3 on C4 axial; C5 on C4 equatorial; C7 on C11 equatorial; C12 on C11 axial; C18 on C17 equatorial; O19 on C17 axial; hydrogen bond N2-H···O19 2.16 Å, 0.196

## CNC[C@H]1[C@H](F)[C@H]1/C=C/[Si](C)(C)C

1: C1-N2-C3-C4 174°; N2-C3-C4-C5 -145°; C5-C7-C8-C9 -154°; C8-C9-Si10-C11 1°, 0.000
2: C1-N2-C3-C4 175°; N2-C3-C4-C5 -147°; C5-C7-C8-C9 3°; C8-C9-Si10-C11 -117°, 0.025
3: C1-N2-C3-C4 -64°; N2-C3-C4-C5 -136°; C5-C7-C8-C9 -140°; C8-C9-Si10-C11 122°, 0.091
4: C1-N2-C3-C4 75°; N2-C3-C4-C5 -167°; C5-C7-C8-C9 -5°; C8-C9-Si10-C11 -119°, 0.092
5: C1-N2-C3-C4 -70°; N2-C3-C4-C5 95°; C5-C7-C8-C9 -22°; C8-C9-Si10-C11 -120°, 0.105

## CNC[C@H]1[C@H](F)[C@@H]1/C=C/[Si](C)(C)C

1: C1-N2-C3-C4 175°; N2-C3-C4-C5 -152°; C5-C7-C8-C9 150°; C8-C9-Si10-C11 1°, 0.000
2: C1-N2-C3-C4 70°; N2-C3-C4-C5 -161°; C5-C7-C8-C9 152°; C8-C9-Si10-C11 -121°, 0.013
3: C1-N2-C3-C4 -62°; N2-C3-C4-C5 -143°; C5-C7-C8-C9 150°; C8-C9-Si10-C11 0°, 0.027
4: C1-N2-C3-C4 176°; N2-C3-C4-C5 79°; C5-C7-C8-C9 -90°; C8-C9-Si10-C11 -120°, 0.108